**Calculated bond dissociation enthalpies of CC=C=CSC (isolated molecules, 298.15 K, ±0.4 kcal/mol)**

bond: radicals formed, bond dissociation enthalpy (kcal/mol)
C-S: [CH]=C=CC + C[S], 64.0
C-S: CC=C=C[S] + [CH3] (methyl radical), 68.3
C-C: [CH3] (methyl radical) + [CH]=C=CSC, 75.7
C-H: C[C]=C=CSC + [H] (hydrogen atom), 83.5
C-H: [CH2]C=C=CSC + [H] (hydrogen atom), 88.3
C-H: CC=C=[C]SC + [H] (hydrogen atom), 88.3
C-H: [CH2]SC=C=CC + [H] (hydrogen atom), 94.1